# Geometry, calculated (gas phase, Å, at the energy minimum)

13
C5H3BrN2O2
H -2.3700 -0.5973 -1.1973
C -0.7023 0.5736 -0.5254
H 1.8696 -0.7772 1.2005
H -1.5044 -2.6859 -0.1823
C 0.4997 0.4923 0.1645
C -0.9425 -1.7662 -0.0912
Br -1.3295 2.1357 -1.3420
O 0.8405 2.6928 0.7304
O 2.5684 1.4601 0.2576
C 0.9233 -0.7286 0.6794
C -1.4359 -0.5985 -0.6570
N 1.3675 1.6459 0.3930
N 0.2156 -1.8469 0.5700
SMILES: O=[N+]([O-])c1cnccc1Br

35
C10H18N2O4S
H -0.9596 1.1090 2.0481
H 1.6323 0.2267 0.0727
H 2.7367 2.6492 -0.2564
C -2.4061 -0.5126 2.3362
H 0.7094 -2.2933 -2.7249
S 1.0522 1.7186 -1.6179
C -1.0199 -1.0824 2.3514
H -1.1660 0.6260 3.8057
H -0.8005 -1.7772 3.1475
C -1.2756 0.3628 2.7654
H -0.4017 -0.4424 -2.0063
O -3.0288 -0.2688 1.1134
H 3.3361 2.2295 -1.8984
H 0.4851 -3.0090 -1.1204
C 0.8911 -2.1577 -1.6583
C 0.2280 -0.8272 -1.2052
H -4.6812 0.6688 1.9405
H -1.5363 -0.4963 -0.0556
H 2.4839 -2.2202 -0.4526
H 2.5921 -0.4290 -2.7485
N 2.3312 -2.0413 -1.4398
C 2.6055 -0.6275 -1.6748
O 0.0022 2.2640 -0.7998
H -3.0810 -0.8823 3.1007
H -3.3598 1.7529 1.4393
H 2.3035 3.6657 -1.6588
O 0.9663 -1.8147 1.3003
C -3.9079 0.8431 1.1894
H -4.3685 0.9495 0.2126
N -0.6174 -0.9122 -0.0364
C 2.5197 2.6548 -1.3211
C 1.4420 0.1102 -0.9938
O 0.8626 1.6291 -3.0389
C -0.1476 -1.3175 1.1601
H 3.5779 -0.3481 -1.2753
SMILES: CO[C@@H]1C[C@@H]1C(=O)N[C@@H]1CNC[C@H]1S(C)(=O)=O

27
C10H13NO2S
C 0.6501 1.1960 0.2181
O -1.4970 -2.4149 -1.6299
C 0.2096 0.3043 -0.7622
C -1.1134 2.0489 -1.7843
S -0.8079 -2.2378 -0.3799
H -1.4185 -1.1721 1.6484
H 0.5262 3.2065 0.9438
H 2.6371 1.0654 0.9629
C 1.6351 0.7590 1.2710
H -2.2743 -0.4836 0.2294
H 1.8897 -2.3723 0.2389
N 1.7492 -1.3745 0.1464
H 1.4154 1.2601 2.2145
H -0.9986 0.0326 -2.5132
H -1.0388 3.9627 -0.8075
C 1.6230 -0.7460 1.4559
H 0.8815 -1.4867 -1.7320
H 0.7139 -1.0565 1.9866
C -0.6640 0.7372 -1.7633
C -0.6887 2.9402 -0.8020
C 0.6417 -1.1348 -0.7258
O -0.2872 -3.3810 0.3240
H 2.4703 -1.0610 2.0612
H -1.7900 2.3750 -2.5610
H -2.7354 -2.0900 0.8667
C -1.9177 -1.3896 0.7095
C 0.1887 2.5131 0.1839
SMILES: CS(=O)(=O)[C@@H]1NCCc2ccccc21